**Acidities (computed, isolated molecules, 298.15 K, ±2 kJ/mol)**

NC(=O)c1nc(Cc2ccccc2)c[nH]1:

ion formed: atom | deprotonation enthalpy (kJ/mol)
NC(=O)c1nc(Cc2ccccc2)c[n-]1: N | 1429
[NH-]C(=O)c1nc(Cc2ccccc2)c[nH]1: N | 1489

NC(=O)c1nc(F)c[nH]1:

NC(=O)c1nc(F)c[n-]1: N | 1412
[NH-]C(=O)c1nc(F)c[nH]1: N | 1475